Bond dissociation enthalpies (computed, isolated molecules, 298.15 K, from a machine-learned potential, ±2 kJ/mol):

C=CC1CC(N(C)C)CCC1=O

bond	radicals formed	bond dissociation enthalpy (kJ/mol)
C-H	[CH]=CC1CC(N(C)C)CCC1=O + hydrogen atom ([H])	466
C-H	C=[C]C1CC(N(C)C)CCC1=O + hydrogen atom ([H])	455
C-H	C=CC1CC(N(C)C)[CH]CC1=O + hydrogen atom ([H])	412
C-H	C=CC1[CH]C(N(C)C)CCC1=O + hydrogen atom ([H])	411
C-H	[CH2]N(C)C1CCC(=O)C(C=C)C1 + hydrogen atom ([H])	391
C-H	C=CC1C[C](N(C)C)CCC1=O + hydrogen atom ([H])	386
C-H	C=CC1CC(N(C)C)C[CH]C1=O + hydrogen atom ([H])	385
C-C	vinyl radical ([CH]=C) + CN(C)C1C[CH]C(=O)CC1	384
C-H	C=C[C]1CC(N(C)C)CCC1=O + hydrogen atom ([H])	329
C-N	C=CC1C[CH]CCC1=O + C[N]C	327
C-N	C=CC1CC([N]C)CCC1=O + methyl radical ([CH3])	324

CC(=O)Oc1cc(CF)[nH]n1

bond	radicals formed	bond dissociation enthalpy (kJ/mol)
C-H	CC(=O)Oc1[c]c(CF)[nH]n1 + hydrogen atom ([H])	507
C-C	CC(=O)Oc1c[c][nH]n1 + [CH2]F	461
C-O	CC([O])=O + FCc1c[c]n[nH]1	436
N-H	CC(=O)OC1=N[N]C(CF)=C1 + hydrogen atom ([H])	423
C-H	[CH2]C(=O)Oc1cc(CF)[nH]n1 + hydrogen atom ([H])	411
C-F	[CH2]c1cc(OC(C)=O)n[nH]1 + fluorine atom ([F])	410
C-C	methyl radical ([CH3]) + O=[C]Oc1cc(CF)[nH]n1	395
C-H	CC(=O)Oc1cc([CH]F)[nH]n1 + hydrogen atom ([H])	370
C-O	acetyl radical (C[C]=O) + [O]c1cc(CF)[nH]n1	313

CCCC(=O)NCCc1ccccc1

bond	radicals formed	bond dissociation enthalpy (kJ/mol)
C-H	CCCC(=O)NCCc1cc[c]cc1 + hydrogen atom ([H])	472
C-H	CCCC(=O)NCCc1[c]cccc1 + hydrogen atom ([H])	471
C-H	CCCC(=O)NCCc1c[c]ccc1 + hydrogen atom ([H])	471
N-H	CCCC(=O)[N]CCc1ccccc1 + hydrogen atom ([H])	456
C-C	[CH2]CNC(=O)CCC + phenyl radical ([c]1ccccc1)	439
C-H	[CH2]CCC(=O)NCCc1ccccc1 + hydrogen atom ([H])	425
C-H	C[CH]CC(=O)NCCc1ccccc1 + hydrogen atom ([H])	415
C-N	CCCC([NH])=O + [CH2]Cc1ccccc1	411
C-N	CCC[C]=O + [NH]CCc1ccccc1	411
C-H	CC[CH]C(=O)NCCc1ccccc1 + hydrogen atom ([H])	396
C-H	CCCC(=O)N[CH]Cc1ccccc1 + hydrogen atom ([H])	395
C-H	CCCC(=O)NC[CH]c1ccccc1 + hydrogen atom ([H])	381
C-C	methyl radical ([CH3]) + [CH2]CC(=O)NCCc1ccccc1	376
C-C	[CH2]CC + O=[C]NCCc1ccccc1	371
C-C	ethyl radical ([CH2]C) + [CH2]C(=O)NCCc1ccccc1	360
C-C	[CH2]NC(=O)CCC + benzyl radical ([CH2]c1ccccc1)	305